A distorted molecule, calculated forces (eV/Å, ±0.009) and positions (Å). Atoms in the order of the SMILES, hydrogens last

CO[C@](O)(Cl)COC(F)(F)F:

Energy above the relaxed shape: 9.14 eV

| atom | Fx (eV/Å) | Fy (eV/Å) | Fz (eV/Å) | x (Å) | y (Å) | z (Å) |
| --- | --- | --- | --- | --- | --- | --- |
| C1 | -0.52 | -1.20 | -6.97 | -0.92 | 0.79 | -2.63 |
| O2 | 2.26 | -2.34 | 3.60 | -0.63 | -0.08 | -1.68 |
| C3 | -2.60 | 11.86 | -9.56 | -0.13 | 0.39 | -0.53 |
| O4 | -11.54 | -9.95 | -21.85 | -1.02 | 1.52 | -0.04 |
| Cl5 | -1.78 | -0.46 | 0.69 | 1.71 | 1.17 | -0.97 |
| C6 | 7.93 | -13.46 | 10.97 | -0.03 | -0.52 | 0.32 |
| O7 | 2.01 | 1.73 | -0.19 | 0.56 | -0.08 | 1.57 |
| C8 | -12.06 | 8.85 | -2.18 | 0.92 | -0.97 | 2.63 |
| F9 | -3.42 | -1.38 | 1.50 | -0.31 | -1.41 | 2.92 |
| F10 | 9.63 | -10.54 | -3.43 | 1.48 | -1.92 | 2.39 |
| F11 | 3.08 | 2.76 | 3.06 | 1.23 | -0.30 | 3.63 |
| H12 | -1.47 | 1.86 | 0.16 | -1.76 | 1.31 | -2.33 |
| H13 | -1.25 | -0.99 | 1.47 | -0.08 | 1.39 | -3.15 |
| H14 | 0.85 | 2.77 | 1.41 | -1.31 | -0.06 | -3.46 |
| H15 | 13.87 | 8.46 | 21.42 | -0.62 | 1.74 | 0.54 |
| H16 | -3.14 | 2.32 | 0.71 | 1.05 | -1.43 | -0.15 |
| H17 | -1.87 | -0.29 | -0.82 | -0.72 | -1.24 | 0.65 |